Bonds broken and formed (computed, isolated molecules, 298.15 K, bond dissociation enthalpies in kcal/mol, from a machine-learned potential, ±0.7 kcal/mol)

COc1ccc2cccc(OC(C)=O)c2c1 + CCl → COc1ccc2cccc(C)c2c1 + CC(=O)OCl: ΔH 33.3 kcal/mol
  broken: C-O in COc1ccc2cccc(OC(C)=O)c2c1 100.3, C-Cl in CCl 83.6
  formed: C-C in COc1ccc2cccc(C)c2c1 103.6, O-Cl in CC(=O)OCl 47.0